## Deprotonation enthalpies, calculated (gas phase, 298.15 K, from a machine-learned potential, ±2 kJ/mol)

### CS(=O)(=O)N1CCC(C2CC2)CC1

ion formed: atom; deprotonation enthalpy (kJ/mol)
- [CH2-]S(=O)(=O)N1CCC(C2CC2)CC1: C; 1532.4

### CS(=O)(=O)N1CCC(CN)CC1

- [CH2-]S(=O)(=O)N1CCC(CN)CC1: C; 1535.4
- CS(=O)(=O)N1CCC(C[NH-])CC1: N; 1600.4